# Deprotonation enthalpies (computed, gas phase, 298.15 K, from a machine-learned potential, ±2 kJ/mol)

## c1nnnc2n[nH]nc12

ion formed: atom; deprotonation enthalpy (kJ/mol)
c1nnnc2n[n-]nc12: N; 1315

## c1nnnc2nn[nH]c12

c1nnnc2nn[n-]c12: N; 1314